Computed conformers (gas phase, atoms numbered as in the SMILES, hydrogens last, from a machine-learned potential, ±0.1 kcal/mol):

**FC(F)(F)Oc1ccc([C@H]2CO2)cc1**

conformer: shape, ΔE (kcal/mol)
1: F1-C2-O5-C6 58°; C2-O5-C6-C7 89°; C8-C9-C10-C11 -51°, 0.00
2: F1-C2-O5-C6 67°; C2-O5-C6-C7 -14°; C8-C9-C10-C11 -51°, 0.52

**C=CCCC(=O)Cc1ccc(F)cc1**

1: C1-C2-C3-C4 -115°; C2-C3-C4-C5 -67°; C3-C4-C5-O6 -18°; C4-C5-C7-C8 -79°; C5-C7-C8-C9 -66°, 0.00
2: C1-C2-C3-C4 114°; C2-C3-C4-C5 -71°; C3-C4-C5-O6 -34°; C4-C5-C7-C8 -75°; C5-C7-C8-C9 116°, 0.05
3: C1-C2-C3-C4 -116°; C2-C3-C4-C5 -175°; C3-C4-C5-O6 4°; C4-C5-C7-C8 -66°; C5-C7-C8-C9 -69°, 0.49
4: C1-C2-C3-C4 1°; C2-C3-C4-C5 -178°; C3-C4-C5-O6 1°; C4-C5-C7-C8 -66°; C5-C7-C8-C9 111°, 0.61
5: C1-C2-C3-C4 -122°; C2-C3-C4-C5 65°; C3-C4-C5-O6 -112°; C4-C5-C7-C8 -99°; C5-C7-C8-C9 123°, 0.74